**Conformers (calculated, isolated molecules, atoms numbered as in the SMILES, hydrogens last, machine-learned potential, ±0.1 kcal/mol)**

C=Cc1cccc(CCC(C)(C)C)c1

conformer	shape	energy above the lowest (kcal/mol)
1	C1-C2-C3-C4 -173°; C6-C7-C8-C9 -86°; C7-C8-C9-C10 -180°; C8-C9-C10-C11 61°	0.00
2	C1-C2-C3-C4 -3°; C6-C7-C8-C9 -91°; C7-C8-C9-C10 180°; C8-C9-C10-C11 -61°	0.01
3	C1-C2-C3-C4 164°; C6-C7-C8-C9 -91°; C7-C8-C9-C10 177°; C8-C9-C10-C11 177°	0.08

C=Cc1cccc(CCC(C)=O)c1

conformer	shape	energy above the lowest (kcal/mol)
1	C1-C2-C3-C4 -165°; C6-C7-C8-C9 86°; C7-C8-C9-C10 62°; C8-C9-C10-C11 -119°	0.00
2	C1-C2-C3-C4 10°; C6-C7-C8-C9 85°; C7-C8-C9-C10 73°; C8-C9-C10-C11 -157°	0.01
3	C1-C2-C3-C4 -5°; C6-C7-C8-C9 84°; C7-C8-C9-C10 73°; C8-C9-C10-C11 -157°	0.03
4	C1-C2-C3-C4 178°; C6-C7-C8-C9 93°; C7-C8-C9-C10 -74°; C8-C9-C10-C11 157°	0.08
5	C1-C2-C3-C4 -173°; C6-C7-C8-C9 -86°; C7-C8-C9-C10 -180°; C8-C9-C10-C11 179°	0.40

C=Cc1cccc(CCCN)c1

conformer	shape	energy above the lowest (kcal/mol)
1	C1-C2-C3-C4 -4°; C6-C7-C8-C9 -82°; C7-C8-C9-C10 -60°; C8-C9-C10-N11 -59°; C9-C10-N11-H25 177°	0.00
2	C1-C2-C3-C4 -170°; C6-C7-C8-C9 -96°; C7-C8-C9-C10 61°; C8-C9-C10-N11 59°; C9-C10-N11-H25 -175°	0.08
3	C1-C2-C3-C4 -177°; C6-C7-C8-C9 67°; C7-C8-C9-C10 58°; C8-C9-C10-N11 61°; C9-C10-N11-H25 -74°	0.61
4	C1-C2-C3-C4 -15°; C6-C7-C8-C9 92°; C7-C8-C9-C10 179°; C8-C9-C10-N11 -63°; C9-C10-N11-H25 -69°	0.84
5	C1-C2-C3-C4 -168°; C6-C7-C8-C9 -106°; C7-C8-C9-C10 65°; C8-C9-C10-N11 179°; C9-C10-N11-H25 -56°	0.96

C=Cc1cccc(CCCc2ccccc2)c1

conformer	shape	energy above the lowest (kcal/mol)
1	C1-C2-C3-C4 -169°; C6-C7-C8-C9 68°; C7-C8-C9-C10 58°; C8-C9-C10-C11 58°; C9-C10-C11-C12 -121°	0.00
2	C1-C2-C3-C4 6°; C6-C7-C8-C9 -63°; C7-C8-C9-C10 -60°; C8-C9-C10-C11 -60°; C9-C10-C11-C12 -64°	0.56
3	C1-C2-C3-C4 172°; C6-C7-C8-C9 -118°; C7-C8-C9-C10 60°; C8-C9-C10-C11 60°; C9-C10-C11-C12 -116°	0.78
4	C1-C2-C3-C4 -169°; C6-C7-C8-C9 -115°; C7-C8-C9-C10 61°; C8-C9-C10-C11 61°; C9-C10-C11-C12 -115°	0.79
5	C1-C2-C3-C4 -175°; C6-C7-C8-C9 -81°; C7-C8-C9-C10 179°; C8-C9-C10-C11 -63°; C9-C10-C11-C12 -71°	1.27

C=Cc1cccc(CCN(C)C)c1

conformer	shape	energy above the lowest (kcal/mol)
1	C1-C2-C3-C4 -177°; C6-C7-C8-C9 -86°; C7-C8-C9-N10 174°; C8-C9-N10-C11 -171°	0.00
2	C1-C2-C3-C4 174°; C6-C7-C8-C9 84°; C7-C8-C9-N10 174°; C8-C9-N10-C11 69°	0.02
3	C1-C2-C3-C4 5°; C6-C7-C8-C9 -88°; C7-C8-C9-N10 -173°; C8-C9-N10-C11 171°	0.02
4	C1-C2-C3-C4 5°; C6-C7-C8-C9 -87°; C7-C8-C9-N10 174°; C8-C9-N10-C11 -171°	0.02
5	C1-C2-C3-C4 -3°; C6-C7-C8-C9 -92°; C7-C8-C9-N10 173°; C8-C9-N10-C11 -170°	0.03

C=Cc1cccc(CCN)c1

conformer	shape	energy above the lowest (kcal/mol)
1	C1-C2-C3-C4 171°; C6-C7-C8-C9 -81°; C7-C8-C9-N10 -64°; C8-C9-N10-H22 64°	0.00
2	C1-C2-C3-C4 2°; C6-C7-C8-C9 82°; C7-C8-C9-N10 64°; C8-C9-N10-H22 178°	0.10
3	C1-C2-C3-C4 8°; C6-C7-C8-C9 -82°; C7-C8-C9-N10 -64°; C8-C9-N10-H22 66°	0.10
4	C1-C2-C3-C4 8°; C6-C7-C8-C9 -77°; C7-C8-C9-N10 -61°; C8-C9-N10-H22 57°	0.43
5	C1-C2-C3-C4 177°; C6-C7-C8-C9 89°; C7-C8-C9-N10 178°; C8-C9-N10-H22 65°	0.97